# Enthalpies of isomers, computed (isolated molecules, 298.15 K)

## C8H13N3O (±0.9 kJ/mol)

isomer: relative enthalpy (kJ/mol)
C[C@@H](c1conn1)[C@@H]1CCCN1: 0.5
C[C@@H](c1conn1)[C@H]1CCCN1: 0.0

## C14H15N3S (±3 kJ/mol)

c1ccc(CN[C@@H]2Cc3ccnnc3CS2)cc1: 113.3
CN(c1ccccc1)c1ncnc2c1SCCC2: 0.0

## C13H16N6O3S2 (±1.4 kJ/mol)

C=Cc1nc([C@@H](NC(=O)OC)[C@H](C(=O)c2nnns2)C(C)C)ns1: 6.5
C=Cc1nc([C@@H](NC(=O)OC)[C@@H](C(=O)c2nnns2)C(C)C)ns1: 0.0

## C10H9NS (±0.9 kJ/mol)

N#Cc1ccc(C/C=C/S)cc1: 2.4
N#Cc1ccc(C/C=C\S)cc1: 0.0